Computed vibrations of CC(=O)N[C@H](c1nnc([C@@H](C)CO)cc1C(C)C)[C@H](N)O, C14H24N4O3 (isolated molecules, harmonic):

Frequencies (harmonic, cm-1): 17, 26, 44, 49, 59, 68, 82, 90, 101, 110, 116, 140, 148, 195, 208, 229, 238, 246, 267, 275, 281, 290, 298, 328, 335, 346, 377, 384, 430, 452, 474, 503, 505, 525, 534, 542, 572, 597, 609, 646, 658, 720, 733, 810, 834, 865, 882, 898, 926, 939, 947, 955, 974, 980, 999, 1005, 1016, 1055, 1058, 1076, 1099, 1118, 1124, 1125, 1135, 1137, 1150, 1176, 1180, 1205, 1228, 1240, 1266, 1276, 1301, 1320, 1331, 1338, 1360, 1377, 1392, 1396, 1399, 1403, 1404, 1408, 1413, 1422, 1429, 1452, 1464, 1478, 1492, 1496, 1499, 1500, 1512, 1513, 1518, 1520, 1538, 1579, 1634, 1672, 1748, 3030, 3035, 3041, 3041, 3043, 3054, 3061, 3087, 3095, 3105, 3105, 3115, 3119, 3119, 3122, 3125, 3132, 3160, 3212, 3506, 3596, 3619, 3766, 3838
Zero-point energy: 1011 kJ/mol
Entropy at 298.15 K (vibrations below 60 cm^-1 counted as 60): 673.5 J/(mol K)
Rotational constants (GHz): 0.493, 0.186, 0.162